## Conformers of CC(=O)C/C=C\Cc1ccc(Cl)cc1 (computed, gas phase, atoms numbered as in the SMILES, hydrogens last, ±0.1 kcal/mol)

conformer: shape, relative energy (kcal/mol)
1: C1-C2-C4-C5 -73°; C2-C4-C5-C6 -83°; C5-C6-C7-C8 122°; C6-C7-C8-C9 -93°, 0.00
2: C1-C2-C4-C5 -76°; C2-C4-C5-C6 -85°; C5-C6-C7-C8 123°; C6-C7-C8-C9 -91°, 0.01
3: C1-C2-C4-C5 -57°; C2-C4-C5-C6 -76°; C5-C6-C7-C8 116°; C6-C7-C8-C9 -102°, 0.15
4: C1-C2-C4-C5 156°; C2-C4-C5-C6 -105°; C5-C6-C7-C8 55°; C6-C7-C8-C9 -144°, 0.18
5: C1-C2-C4-C5 165°; C2-C4-C5-C6 105°; C5-C6-C7-C8 -113°; C6-C7-C8-C9 -134°, 0.39